Geometry and vibrations, calculated (isolated molecules, Å, at the energy minimum):

COC(=O)N1CC[C@@H](Br)CC1=O, C7H10BrNO3

22
C7H10BrNO3
H 2.2995 0.4237 -1.1465
H 1.8781 -1.7261 0.1454
N -0.3121 -0.0293 0.0345
C 1.6567 -1.1413 1.0396
C 0.4383 1.0724 -0.4081
O -2.0228 0.3698 -1.4010
H -3.6973 -0.7848 -1.8217
C 0.1673 -0.8726 1.1405
C 1.9458 0.9471 -0.2545
C -1.6787 -0.1698 -0.2412
H -4.0120 0.7028 -0.9097
O -2.4217 -0.7834 0.4849
C -3.4185 0.2587 -1.7036
H 2.2153 0.7575 1.8787
Br 4.3138 -0.0912 0.9215
O -0.0473 2.0454 -0.9270
H 1.9724 -1.7173 1.9077
H -0.3928 -1.8013 1.1024
C 2.3833 0.1788 0.9722
H -0.0694 -0.3943 2.0936
H -3.5504 0.8013 -2.6317
H 2.3527 1.9538 -0.2761

Frequencies (harmonic, cm-1): 36, 60, 89, 117, 142, 157, 184, 204, 229, 268, 331, 374, 449, 454, 459, 588, 627, 641, 744, 795, 812, 889, 923, 954, 986, 1034, 1074, 1109, 1156, 1173, 1187, 1199, 1219, 1235, 1257, 1297, 1310, 1328, 1351, 1366, 1394, 1426, 1470, 1482, 1495, 1498, 1508, 1527, 1781, 1786, 3040, 3049, 3057, 3069, 3094, 3119, 3142, 3143, 3153, 3186
Zero-point energy: 455.9 kJ/mol
Entropy at 298.15 K (vibrations below 60 cm^-1 counted as 60): 465.1 J/(mol K)
Rotational constants (GHz): 2.118, 0.277, 0.252

CC(C)(C)C/C=C\B(O)O, C7H15BO2

25
C7H15BO2
H 2.3677 2.3421 -0.3892
H 1.7934 -0.5558 0.5147
H 2.4982 -0.0828 -1.0390
B -1.1978 -2.1585 1.5521
H -1.1768 1.6749 0.2749
H -2.4160 -2.1684 -0.3514
H -2.2221 -3.8162 1.3726
H -1.9695 -0.0853 -1.2423
H 1.2888 1.6184 -2.5115
C 1.5612 -0.2666 -0.5109
C 1.4333 2.1340 0.1343
H 0.8321 3.0448 0.1293
C -1.7404 -1.5424 0.2284
H -0.3447 0.5011 1.2945
C -1.4899 -0.3318 -0.2989
C -0.6106 0.7377 0.2666
H -0.0933 -2.0384 3.1254
H 1.6717 1.8903 1.1705
H 1.0601 -1.1074 -0.9911
C 0.3709 1.3641 -1.9795
O -0.3071 -1.5074 2.3546
H -0.1052 0.5433 -2.5162
H -0.2925 2.2300 -2.0206
C 0.6858 0.9835 -0.5346
O -1.5973 -3.4031 1.9675

Frequencies (harmonic, cm-1): 27, 40, 61, 168, 180, 229, 259, 275, 284, 316, 342, 366, 406, 416, 426, 471, 515, 586, 610, 651, 741, 787, 805, 916, 938, 951, 954, 962, 1008, 1018, 1035, 1044, 1061, 1082, 1183, 1238, 1272, 1282, 1317, 1329, 1351, 1400, 1402, 1421, 1428, 1465, 1485, 1488, 1493, 1495, 1512, 1514, 1524, 1675, 3017, 3021, 3023, 3029, 3095, 3095, 3099, 3101, 3103, 3106, 3110, 3119, 3135, 3847, 3896
Zero-point energy: 574.2 kJ/mol
Entropy at 298.15 K (vibrations below 60 cm^-1 counted as 60): 446.8 J/(mol K)
Rotational constants (GHz): 2.518, 0.668, 0.610

Cc1c(CO)ccc2[nH]c(/C(=N/O)OC(F)(F)F)cc12, C12H11F3N2O3

31
C12H11F3N2O3
C 1.0091 0.1800 0.0269
H 0.1701 2.8192 0.0939
N 2.6408 -3.0525 0.5802
H -4.1464 2.2431 0.6175
C -0.3733 0.2620 -0.3362
F 4.2219 0.5438 2.1582
H -4.4114 1.7531 -1.7113
H -1.4602 3.4387 -0.1715
H 3.8297 -4.4247 0.9407
H -4.0350 -0.4523 -1.2706
C -3.0010 -0.2735 -1.0036
H -0.4067 3.0920 -1.5445
C -2.5467 1.0600 -0.9420
C 2.5548 -1.7814 0.5036
O 3.6141 -0.9157 0.6557
F 5.4234 -1.2030 1.8920
O 3.9216 -3.4698 0.9086
C -0.7049 2.7548 -0.5498
C 1.3020 -1.1539 0.1536
H 1.7095 0.9839 0.1690
F 3.4979 -1.3616 2.8423
C -3.5262 2.1672 -1.2216
H 0.1582 -2.9084 -0.0662
N 0.1825 -1.9064 -0.1116
C 4.1816 -0.7543 1.8837
H -2.5452 -2.3688 -0.7984
C -0.8570 -1.0645 -0.4115
C -2.1785 -1.3538 -0.7435
O -3.9011 2.8881 -0.0492
H -3.0975 2.9121 -1.8899
C -1.2261 1.3468 -0.6041

Frequencies (harmonic, cm-1): 23, 34, 43, 53, 65, 85, 103, 122, 166, 182, 212, 243, 250, 256, 283, 302, 322, 342, 390, 398, 428, 433, 444, 457, 518, 528, 531, 576, 597, 605, 621, 659, 664, 697, 737, 766, 795, 821, 825, 846, 885, 909, 950, 972, 990, 1029, 1041, 1056, 1073, 1097, 1140, 1177, 1194, 1229, 1241, 1250, 1258, 1274, 1282, 1321, 1352, 1370, 1385, 1414, 1424, 1425, 1454, 1474, 1496, 1510, 1526, 1542, 1597, 1636, 1660, 1693, 3028, 3036, 3098, 3108, 3144, 3171, 3200, 3266, 3676, 3834, 3841
Zero-point energy: 593.1 kJ/mol
Entropy at 298.15 K (vibrations below 60 cm^-1 counted as 60): 584.1 J/(mol K)
Rotational constants (GHz): 0.795, 0.154, 0.135

C/C(=C/C(F)(F)F)c1ccc([N+](=O)[O-])cc1, C10H8F3NO2

24
C10H8F3NO2
O -4.3377 1.5143 0.9054
C 1.3217 -2.4897 0.9677
H 3.0687 -0.5059 -2.1250
H 2.7929 -2.2149 -0.5975
H -0.8160 3.1012 0.9647
F 0.7779 -1.7014 1.8971
C -2.0633 1.4173 0.5461
C 0.2249 0.0913 -0.2449
C 0.2930 1.4142 0.1988
H -1.0737 -1.5698 -0.6466
C -0.8502 2.0846 0.6070
H -3.1351 -0.3673 0.0677
C -1.0141 -0.5495 -0.2963
H 2.4737 1.0693 -1.5835
C 1.9115 -1.7439 -0.1857
H 1.2477 1.9192 0.2449
C 1.4553 -0.6000 -0.7059
H 1.5206 0.1287 -2.7137
C -2.1689 0.1106 0.0999
O -3.1621 3.2823 1.3368
F 0.3657 -3.3519 0.5778
F 2.2699 -3.2175 1.5710
C 2.1788 0.0536 -1.8479
N -3.2812 2.1252 0.9620

Frequencies (harmonic, cm-1): 31, 40, 46, 62, 123, 128, 152, 190, 222, 245, 275, 328, 388, 416, 420, 433, 515, 530, 542, 560, 612, 623, 646, 700, 714, 764, 775, 836, 852, 867, 876, 888, 987, 999, 1033, 1037, 1066, 1092, 1124, 1134, 1169, 1174, 1201, 1268, 1310, 1317, 1341, 1386, 1403, 1419, 1433, 1486, 1495, 1536, 1584, 1648, 1651, 1723, 3041, 3107, 3140, 3195, 3198, 3206, 3236, 3236
Zero-point energy: 443.7 kJ/mol
Entropy at 298.15 K (vibrations below 60 cm^-1 counted as 60): 503.1 J/(mol K)
Rotational constants (GHz): 1.042, 0.276, 0.245

C/C(=C\C(F)(F)F)c1ccc([N+](=O)[O-])cc1, C10H8F3NO2

24
C10H8F3NO2
C 0.3408 0.6510 2.4396
C -1.0604 -1.7815 -3.0945
H -2.7357 -0.9270 0.0138
C -0.8752 -0.4937 -0.9512
C 1.5928 1.1377 2.1031
N 2.4445 1.6984 3.1594
H 1.5950 0.6074 -1.2168
C 1.2517 0.5965 -0.1923
C -0.0148 0.0832 0.1089
C 2.0634 1.1247 0.7995
O 3.5302 2.1508 2.8286
C -2.3582 -0.3104 -0.8026
F -0.2166 -2.3887 -3.9349
H 3.0375 1.5310 0.5783
H -1.4393 -0.2478 1.6892
F -1.9422 -2.7053 -2.6844
H 0.7623 -1.3151 -2.0062
O 2.0143 1.6773 4.3028
F -1.7536 -0.8856 -3.8140
H -2.8977 -0.5857 -1.7017
H 0.0122 0.6828 3.4661
C -0.4620 0.1333 1.4331
H -2.5833 0.7274 -0.5605
C -0.3056 -1.1605 -1.9633

Frequencies (harmonic, cm-1): 31, 44, 56, 67, 74, 135, 173, 186, 205, 254, 290, 337, 383, 418, 427, 455, 487, 533, 546, 553, 587, 638, 642, 702, 718, 766, 794, 842, 850, 862, 872, 888, 986, 995, 999, 1033, 1060, 1094, 1128, 1135, 1173, 1184, 1205, 1294, 1313, 1317, 1342, 1379, 1387, 1423, 1443, 1494, 1502, 1536, 1585, 1647, 1650, 1709, 3049, 3111, 3175, 3199, 3208, 3210, 3235, 3236
Zero-point energy: 444.1 kJ/mol
Entropy at 298.15 K (vibrations below 60 cm^-1 counted as 60): 505.9 J/(mol K)
Rotational constants (GHz): 1.649, 0.194, 0.181